Computed positions (Å), relaxed molecules. Atoms in no particular order

atom	x (Å)	y (Å)	z (Å)
C1	1.053	-0.701	3.708
O2	-0.956	1.091	-2.673
P3	-0.512	0.188	3.363
C4	-0.435	-1.213	0.899
C5	-0.891	1.629	-3.916
C6	-0.637	-0.420	-0.288
H7	1.664	-0.067	4.351
C8	0.075	1.027	-4.654
H9	0.336	1.259	-5.671
H10	0.685	2.232	2.948
C11	-0.004	0.120	-2.622
C12	0.659	0.037	-3.808
O13	1.107	-1.534	-1.433
H14	1.092	-1.969	-0.536
H15	-1.483	-1.881	2.614
H16	-1.587	2.422	-4.119
C17	0.142	-0.626	-1.390
H18	0.813	1.187	1.521
O19	0.450	-2.087	0.953
C20	-1.287	-0.942	2.096
H21	0.839	-1.622	4.248
H22	1.609	-0.947	2.804
H23	-1.408	0.332	-0.321
C24	0.142	1.540	2.304
H25	-2.237	-0.492	1.809
H26	-0.682	2.088	1.847
H27	1.455	-0.648	-4.033

Bonds of each atom but hydrogen, with their lengths:
C1: P3 1.833, H7 1.090, H21 1.089, H22 1.089
O2: C5 1.356, C11 1.361
P3: C1 1.833, C20 1.866, C24 1.838
C4: C6 1.442, O19 1.245, C20 1.494
C5: O2 1.356, C8 1.357, H16 1.074
C6: C4 1.442, C17 1.365, H23 1.078
C8: C5 1.357, H9 1.075, C12 1.427
C11: O2 1.361, C12 1.361, C17 1.448
C12: C8 1.427, C11 1.361, H27 1.074
O13: H14 0.997, C17 1.326
C17: C6 1.365, C11 1.448, O13 1.326
O19: C4 1.245
C20: P3 1.866, C4 1.494, H15 1.090, H25 1.090
C24: P3 1.838, H10 1.090, H18 1.090, H26 1.090

Double bonds: C4=O19, C6=C17
Aromatic bonds: O2:C5, O2:C11, C5:C8, C8:C12, C11:C12

C6=C17 Z: C4 and O13 on the same side

SMILES: CP(C)CC(=O)/C=C(\O)c1ccco1

Atoms in the order of the SMILES: C1, P3, C24, C20, C4, O19, C6, C17, O13, C11, C12, C8, C5, O2


atom	x (Å)	y (Å)	z (Å)
C1	-0.589	-0.440	0.229
O2	1.196	1.221	-0.308
C3	-0.616	-1.757	-0.300
H4	-1.354	-3.463	-0.515
F5	1.458	3.252	0.346
O6	-1.562	-2.659	-0.027
O7	1.143	-0.838	-1.124
F8	-0.554	2.553	0.048
N9	0.383	-2.025	-1.097
C10	0.662	2.215	0.457
F11	0.579	1.865	1.734
C12	0.536	0.045	-0.343
H13	-1.281	0.032	0.898

Bonds of each atom but hydrogen, with their lengths:
C1: C3 1.420, C12 1.352, H13 1.072
O2: C10 1.363, C12 1.349
C3: C1 1.420, O6 1.335, N9 1.306
F5: C10 1.312
O6: C3 1.335, H4 0.963
O7: N9 1.410, C12 1.326
F8: C10 1.327
N9: C3 1.306, O7 1.410
C10: O2 1.363, F5 1.312, F8 1.327, F11 1.327
F11: C10 1.327
C12: C1 1.352, O2 1.349, O7 1.326

Aromatic bonds: C1:C3, C1:C12, C3:N9, O7:N9, O7:C12

SMILES: Oc1cc(OC(F)(F)F)on1

Atoms in the order of the SMILES: O6, C3, C1, C12, O2, C10, F8, F11, F5, O7, N9


atom	x (Å)	y (Å)	z (Å)
C1	-0.686	-2.647	-1.795
C2	0.910	1.739	0.118
H3	-0.821	0.931	2.731
C4	0.651	-0.988	-0.644
H5	-2.505	-1.917	-2.681
H6	1.855	1.344	-0.252
O7	-0.192	1.312	-0.641
H8	0.895	2.823	0.028
H9	1.171	-3.054	-0.805
C10	-1.622	-1.664	-2.112
H11	-0.838	-3.668	-2.112
N12	1.767	0.573	1.978
H13	-0.952	2.400	1.736
H14	1.528	-0.753	-0.062
H15	0.094	2.368	3.187
O16	1.642	0.293	3.160
H17	-2.140	0.422	-1.941
N18	0.810	1.364	1.501
C19	-0.286	1.796	2.343
C20	0.440	-2.301	-1.064
C21	-0.289	-0.019	-0.972
C22	-1.428	-0.355	-1.702

Bonds of each atom but hydrogen, with their lengths:
C1: C10 1.394, H11 1.080, C20 1.386
C2: H6 1.089, O7 1.405, H8 1.088, N18 1.436
C4: H14 1.078, C20 1.395, C21 1.389
O7: C2 1.405, C21 1.375
C10: C1 1.394, H5 1.080, C22 1.385
N12: O16 1.221, N18 1.330
O16: N12 1.221
N18: C2 1.436, N12 1.330, C19 1.448
C19: H3 1.089, H13 1.085, H15 1.088, N18 1.448
C20: C1 1.386, C4 1.395, H9 1.081
C21: C4 1.389, O7 1.375, C22 1.394
C22: C10 1.385, H17 1.081, C21 1.394

Double bond: N12=O16
Aromatic bonds: C1:C10, C1:C20, C4:C20, C4:C21, C10:C22, C21:C22

SMILES: CN(COc1ccccc1)N=O

Atoms in the order of the SMILES: C19, N18, C2, O7, C21, C4, C20, C1, C10, C22, N12, O16